# Computed tautomers (gas phase, 298.15 K, ±2 kJ/mol)

tautomer A,tautomer B,ΔH (A to B) (kJ/mol),ΔG (A to B) (kJ/mol),B at equilibrium (%)
CN(C)N1CCC(=C(N)O)CC1,CN(C)N1CCC(C(N)=O)CC1,-99.4,-102.0,>99
CN(C)N1CCC(C(=N)O)CC1,CN(C)N1CCC(C(N)=O)CC1,-47.5,-50.7,>99